**Computed proton affinities of CC(CS)C(C)(C)C (gas phase, 298.15 K, from a machine-learned potential, ±0.5 kcal/mol)**

{"ion_formed": "CC(C[SH2+])C(C)(C)C", "atom": "S", "proton_affinity_kcal_per_mol": 193.7}